Heats of reaction, calculated (isolated molecules, 298.15 K, ±3 kJ/mol)

reaction	reaction enthalpy (kJ/mol)
C=CCC(=O)C=CCSC + hydrogen ([H][H]) = C=CCC(O)C=CCSC	-51
C=CCC(=O)C=CCSC + hydrogen chloride (Cl) = CSCC=CC(=O)CCCCl	-70
C=CCC(=O)C=CCSC + hydrogen bromide (Br) = C=CCC(=O)CC(Br)CSC	-71
C=CCC(=O)C=CCSC + hydroxylamine (NO) = C=CCC(C=CCSC)=NO + water (O)	-52
C=CCC(=O)C=CCSC + methylamine (CN) = C=CCC(C=CCSC)=NC + water (O)	-6
C=CCC(=O)C=CCSC + bromine (BrBr) = CSCC=CC(=O)CC(Br)CBr	-122
C=CCC(=O)C=CCSC + 1,3-butadiene (C=CC=C) = CSCC=CC(=O)CC1CC=CCC1	-170
C=CCC(=O)C=CCSC + bromine (BrBr) = C=CCC(=O)C(Br)C(Br)CSC	-100